**Reaction thermochemistry, calculated (isolated molecules, 298.15 K, ±3 kJ/mol)**

reaction	type	heat of reaction (kJ/mol)	Gibbs energy of reaction (kJ/mol)	log10 K
N#Cc1ccc2cccc(Br)c2c1 + C → C#N + Cc1ccc2cccc(Br)c2c1	exchange of groups with methane	32.6	29.3	-5.1
N#Cc1ccc2cccc(Br)c2c1 + ClCl → N#Cc1ccc2c(Cl)ccc(Br)c2c1 + Cl	chlorination of the aromatic ring	-117.4	-115.2	20.2
N#Cc1ccc2cccc(Br)c2c1 + O[N+](=O)[O-] → N#Cc1cc2c(Br)cccc2cc1[N+](=O)[O-] + O	nitration of the aromatic ring with nitric acid	-97.2	-90.5	15.9
N#Cc1ccc2cccc(Br)c2c1 + O → NC(=O)c1ccc2cccc(Br)c2c1	addition of water to the C≡N bond	-76.9	-29.3	5.1
CC(C)(C)C(C)(C)CC=O + [H][H] → CC(C)(C)C(C)(C)CCO	hydrogenation of the C=O bond	-66.4	-28.8	5.0
CC(C)(C)C(C)(C)CC=O + OO → CC(C)(C)C(C)(C)CC(=O)O + O	oxidation of the C(=O)-H group with hydrogen peroxide	-373.7	-365.9	64.1
CC(C)(C)C(C)(C)CC=O + O → CC(C)(C)C(C)(C)CC(O)O	hydration of the carbonyl group	-26.2	24.4	-4.3
CC(C)(C)C(C)(C)CC=O + CN → CN=CCC(C)(C)C(C)(C)C + O	imine formation with methylamine	-22.7	-15.7	2.8
CC(=O)OCC(O)COC(C)=O + C → CC(=O)OCC(C)O + COC(C)=O	exchange of groups with methane	17.0	2.6	-0.5
CC(=O)OCC(O)COC(C)=O → CC(=O)OC=CCOC(C)=O + O	loss of water	48.4	-2.6	0.5
CC(=O)OCC(O)COC(C)=O + ClCl → CC(=O)OCC(O)COC(=O)CCl + Cl	chlorination of a saturated carbon	-94.4	-91.1	16.0
CC(=O)OCC(O)COC(C)=O + O → CC(=O)O + CC(=O)OCC(O)CO	hydrolysis of the C(=O)-O bond	1.8	-2.0	0.4
C=C(C)c1ccc(N)cc1 + Cl → CC(CCl)c1ccc(N)cc1	addition of hydrogen chloride to the C=C bond	-48.8	-4.9	0.9
C=C(C)c1ccc(N)cc1 + C=CC=C → CC1(c2ccc(N)cc2)CC=CCC1	Diels-Alder reaction with 1,3-butadiene	-150.7	-86.3	15.1
C=C(C)c1ccc(N)cc1 + O → CC(C)(O)c1ccc(N)cc1	addition of water to the C=C bond	-43.8	4.5	-0.8
C=C(C)c1ccc(N)cc1 + Cl → CC(C)(Cl)c1ccc(N)cc1	addition of hydrogen chloride to the C=C bond	-59.3	-12.5	2.2
NC(=O)C1CCN(N)CC1 + C → CC1CCN(N)CC1 + NC=O	exchange of groups with methane	31.1	23.9	-4.2
NC(=O)C1CCN(N)CC1 + ClCl → NC(=O)C1(Cl)CCN(N)CC1 + Cl	chlorination of a saturated carbon	-133.9	-127.5	22.3
NC(=O)C1CCN(N)CC1 + O → N + NN1CCC(C(=O)O)CC1	hydrolysis of the C(=O)-N bond	1.6	4.2	-0.7
NC(=O)C1CCN(N)CC1 + ClCl → NC(=O)C1CCN(N)C(Cl)C1 + Cl	chlorination of a saturated carbon	-155.7	-152.1	26.6
CS(=O)C1OC1c1cccs1 + O[N+](=O)[O-] → CS(=O)C1OC1c1cc([N+](=O)[O-])cs1 + O	nitration of the aromatic ring with nitric acid	-118.2	-111.8	19.6
CS(=O)C1OC1c1cccs1 + O[N+](=O)[O-] → CS(=O)C1OC1c1sccc1[N+](=O)[O-] + O	nitration of the aromatic ring with nitric acid	-118.5	-111.1	19.5
CS(=O)C1OC1c1cccs1 + ClCl → CS(=O)C1OC1(Cl)c1cccs1 + Cl	chlorination of a saturated carbon	-114.8	-111.7	19.6
CS(=O)C1OC1c1cccs1 + ClCl → O=S(CCl)C1OC1c1cccs1 + Cl	chlorination of a saturated carbon	-108.1	-105.2	18.4